Bonds broken and formed, calculated (isolated molecules, 298.15 K, bond dissociation enthalpies in kcal/mol, from a machine-learned potential, ±0.5 kcal/mol)

COC(=O)C1C=C1c1ccc(C(F)(F)F)cc1 + CCl → C + COC(=O)C1C=C1c1ccc(C(F)(F)F)c(Cl)c1: ΔH -1.6 kcal/mol
  broken: H-C in COC(=O)C1C=C1c1ccc(C(F)(F)F)cc1 114.2, C-Cl in CCl 83.6
  formed: H-C in C 104.7, C-Cl in COC(=O)C1C=C1c1ccc(C(F)(F)F)c(Cl)c1 94.7

COC1=CC1C(N)=O + C → COC + NC(=O)C1C=C1: ΔH 9.8 kcal/mol
  broken: O-C in COC1=CC1C(N)=O 97.8, C-H in C 104.7
  formed: O-C in COC 83.5, C-H in NC(=O)C1C=C1 109.2

COC1=CC1CCl + F → FC1=CC1CCl + CO: ΔH 13.8 kcal/mol
  broken: C-O in COC1=CC1CCl 97.8, F-H in F 136.3
  formed: C-F in FC1=CC1CCl 115.6, O-H in CO 104.7

COC1=CC1c1ccc(N)cc1 + Cl → COC1=CC1c1ccc(Cl)cc1 + N: ΔH 2.0 kcal/mol
  broken: C-N in COC1=CC1c1ccc(N)cc1 103.6, Cl-H in Cl 103.0
  formed: C-Cl in COC1=CC1c1ccc(Cl)cc1 97.4, N-H in N 107.2

COCC1=CC1N + O → COO + CC1=CC1N: ΔH 56.4 kcal/mol
  broken: O-C in COCC1=CC1N 69.8, O-H in O 118.6
  formed: O-O in COO 44.1, C-H in CC1=CC1N 87.9

COCC1C=C1 + O → OCC1C=C1 + CO: ΔH 5.2 kcal/mol
  broken: C-O in COCC1C=C1 81.1, O-H in O 118.6
  formed: C-O in OCC1C=C1 89.8, O-H in CO 104.7